Enthalpies of homolysis (computed, gas phase, 298.15 K, ±2 kJ/mol)

CC#CC=CCl:

bond: radicals formed; enthalpy of homolysis (kJ/mol)
C-H: [CH2]C#CC=CCl + [H]; 366.3
C-Cl: [CH]=CC#CC + [Cl]; 405.8
C-H: CC#C[C]=CCl + [H]; 424.2
C-H: CC#CC=[C]Cl + [H]; 461.1
C-C: [CH3] + [C]#CC=CCl; 517.8
C-C: [C]#CC + [CH]=CCl; 580.3

CCC#CCCc1ccccc1:

C-C: [CH2]C#CCC + [CH2]c1ccccc1; 277.9
C-C: [CH3] + [CH2]C#CCCc1ccccc1; 328.9
C-H: C[CH]C#CCCc1ccccc1 + [H]; 369.3
C-H: CCC#C[CH]Cc1ccccc1 + [H]; 374.3
C-H: CCC#CC[CH]c1ccccc1 + [H]; 375.0
C-H: [CH2]CC#CCCc1ccccc1 + [H]; 427.4
C-C: [CH2]CC#CCC + [c]1ccccc1; 434.8
C-H: CCC#CCCc1[c]cccc1 + [H]; 470.3
C-H: CCC#CCCc1c[c]ccc1 + [H]; 470.4
C-H: CCC#CCCc1cc[c]cc1 + [H]; 471.9
C-C: [CH2]C + [C]#CCCc1ccccc1; 519.1
C-C: [C]#CCC + [CH2]Cc1ccccc1; 523.0

CCC(C)c1ccc(C(F)(F)F)cc1:

C-C: [CH2]C + C[CH]c1ccc(C(F)(F)F)cc1; 317.8
C-C: CC[CH]c1ccc(C(F)(F)F)cc1 + [CH3]; 323.9
C-H: CC[C](C)c1ccc(C(F)(F)F)cc1 + [H]; 364.4
C-C: [CH3] + [CH2]C(C)c1ccc(C(F)(F)F)cc1; 376.7
C-H: C[CH]C(C)c1ccc(C(F)(F)F)cc1 + [H]; 414.6
C-H: [CH2]CC(C)c1ccc(C(F)(F)F)cc1 + [H]; 425.0
C-H: [CH2]C(CC)c1ccc(C(F)(F)F)cc1 + [H]; 425.0
C-C: C[CH]CC + FC(F)(F)c1cc[c]cc1; 427.4
C-C: CCC(C)c1cc[c]cc1 + F[C](F)F; 465.2
C-H: CCC(C)c1[c]cc(C(F)(F)F)cc1 + [H]; 473.3
C-H: CCC(C)c1c[c]c(C(F)(F)F)cc1 + [H]; 476.6
C-F: CCC(C)c1ccc([C](F)F)cc1 + [F]; 500.7